Calculated effects of one substituent (isolated molecules, 298.15 K, ±2 kJ/mol)

Bond dissociation enthalpy:

substituent: molecule | product | bond dissociation enthalpy (kJ/mol)
H: NC(=O)CCC=O | NC(=O)C[CH]C=O + [H] | 377.3
hydroxy: NC(=O)CCC(=O)O | NC(=O)C[CH]C(=O)O + [H] | 391.0
allyl: C=CCC(=O)CCC(N)=O | C=CCC(=O)[CH]CC(N)=O + [H] | 382.2
4-(trifluoromethyl)phenyl: NC(=O)CCC(=O)c1ccc(C(F)(F)F)cc1 | NC(=O)C[CH]C(=O)c1ccc(C(F)(F)F)cc1 + [H] | 382.2
methyl: CC(=O)CCC(N)=O | CC(=O)[CH]CC(N)=O + [H] | 382.2
amino: NC(=O)CCC(N)=O | NC(=O)[CH]CC(N)=O + [H] | 390.8

hydroxymethyl: O=[N+]([O-])c1ccc(CO)nc1 | O=[N+]([O-])c1c[c]c(CO)nc1 + [H] | 477.1
vinyl: C=Cc1ccc([N+](=O)[O-])cn1 | C=Cc1[c]cc([N+](=O)[O-])cn1 + [H] | 474.7
acetyl: CC(=O)c1ccc([N+](=O)[O-])cn1 | CC(=O)c1[c]cc([N+](=O)[O-])cn1 + [H] | 484.4
isopropyl: CC(C)c1ccc([N+](=O)[O-])cn1 | CC(C)c1[c]cc([N+](=O)[O-])cn1 + [H] | 474.7
cyclopropyl: O=[N+]([O-])c1ccc(C2CC2)nc1 | O=[N+]([O-])c1c[c]c(C2CC2)nc1 + [H] | 475.4
mercapto: O=[N+]([O-])c1ccc(S)nc1 | O=[N+]([O-])c1c[c]c(S)nc1 + [H] | 478.0
carboxy: O=C(O)c1ccc([N+](=O)[O-])cn1 | O=C(O)c1[c]cc([N+](=O)[O-])cn1 + [H] | 488.0
chloro: O=[N+]([O-])c1ccc(Cl)nc1 | O=[N+]([O-])c1c[c]c(Cl)nc1 + [H] | 482.0

Hydrogenation of the C=O bond with [H][H]:

substituent: molecule | product | reaction enthalpy (kJ/mol)
2-hydroxyethyl: O=CC(CCO)CC1CC1 | OCCC(CO)CC1CC1 | -65.7
nitro: O=CC(CC1CC1)[N+](=O)[O-] | O=[N+]([O-])C(CO)CC1CC1 | -92.8
cyanomethyl: N#CCC(C=O)CC1CC1 | N#CCC(CO)CC1CC1 | -73.7
H: O=CCCC1CC1 | OCCCC1CC1 | -67.4
trifluoromethoxy: O=CC(CC1CC1)OC(F)(F)F | OCC(CC1CC1)OC(F)(F)F | -87.3
aminomethyl: NCC(C=O)CC1CC1 | NCC(CO)CC1CC1 | -78.8
4-methoxyphenyl: COc1ccc(C(C=O)CC2CC2)cc1 | COc1ccc(C(CO)CC2CC2)cc1 | -73.4